**Calculated conformers (gas phase, atoms numbered as in the SMILES, hydrogens last, machine-learned potential, ±0.4 kJ/mol)**

CCc1ccc(/C(C)=N/O)cn1

| conformer | shape | relative energy (kJ/mol) |
| --- | --- | --- |
| 1 | C1-C2-C3-C4 -110°; C5-C6-C7-C8 167°; C7-N9-O10-H23 -180° | 0.0 |
| 2 | C1-C2-C3-C4 108°; C5-C6-C7-C8 -25°; C7-N9-O10-H23 -179° | 1.9 |
| 3 | C1-C2-C3-C4 109°; C5-C6-C7-C8 23°; C7-N9-O10-H23 180° | 2.0 |
| 4 | C1-C2-C3-C4 2°; C5-C6-C7-C8 -25°; C7-N9-O10-H23 180° | 4.8 |

CCc1ccc(C(F)(F)F)c(C(=O)Oc2ccccc2N)c1

| conformer | shape | relative energy (kJ/mol) |
| --- | --- | --- |
| 1 | C1-C2-C3-C4 -83°; C5-C6-C7-F8 21°; C6-C11-C12-O13 137°; C11-C12-O14-C15 176°; C12-O14-C15-C16 -121°; hydrogen bond N21-H···O13 2.08 Å | 0.0 |
| 2 | C1-C2-C3-C4 -90°; C5-C6-C7-F8 -104°; C6-C11-C12-O13 -35°; C11-C12-O14-C15 177°; C12-O14-C15-C16 -119°; hydrogen bond N21-H···O13 2.19 Å | 0.2 |
| 3 | C1-C2-C3-C4 93°; C5-C6-C7-F8 21°; C6-C11-C12-O13 138°; C11-C12-O14-C15 179°; C12-O14-C15-C16 -62° | 0.5 |
| 4 | C1-C2-C3-C4 85°; C5-C6-C7-F8 16°; C6-C11-C12-O13 -39°; C11-C12-O14-C15 178°; C12-O14-C15-C16 121°; hydrogen bond N21-H···O13 2.13 Å | 1.4 |
| 5 | C1-C2-C3-C4 -88°; C5-C6-C7-F8 -103°; C6-C11-C12-O13 147°; C11-C12-O14-C15 -170°; C12-O14-C15-C16 76° | 1.5 |

CCc1ccc(C(F)(F)F)c(S(=O)(=O)c2ccccc2)n1

| conformer | shape | relative energy (kJ/mol) |
| --- | --- | --- |
| 1 | C1-C2-C3-C4 -120°; C5-C6-C7-F8 -18°; C6-C11-S12-O13 -91°; C11-S12-C15-C16 -88° | 0.0 |
| 2 | C1-C2-C3-C4 176°; C5-C6-C7-F8 -20°; C6-C11-S12-O13 44°; C11-S12-C15-C16 94° | 2.2 |
| 3 | C1-C2-C3-C4 -112°; C5-C6-C7-F8 -6°; C6-C11-S12-O13 139°; C11-S12-C15-C16 93° | 4.1 |

CCc1ccc([C@](O)([C@H]2CCOCN2)[P@](C)CCCO)c(Cl)c1

| conformer | shape | relative energy (kJ/mol) |
| --- | --- | --- |
| 1 | C1-C2-C3-C4 -81°; C5-C6-C7-O8 -155°; C6-C7-O8-H31 -87°; C6-C7-C9-C10 -55°; C6-C7-P15-C16 -69°; C7 on C9 equatorial; hydrogen bond O8-H···N14 2.13 Å | 0.0 |
| 2 | C1-C2-C3-C4 -94°; C5-C6-C7-O8 -157°; C6-C7-O8-H31 -86°; C6-C7-C9-C10 -57°; C6-C7-P15-C16 -71°; C7 on C9 equatorial; hydrogen bond O8-H···N14 2.13 Å | 0.8 |
| 3 | C1-C2-C3-C4 -94°; C5-C6-C7-O8 -6°; C6-C7-O8-H31 -61°; C6-C7-C9-C10 50°; C6-C7-P15-C16 -47°; C7 on C9 equatorial | 3.5 |
| 4 | C1-C2-C3-C4 -92°; C5-C6-C7-O8 -5°; C6-C7-O8-H31 -151°; C6-C7-C9-C10 51°; C6-C7-P15-C16 -18°; C7 on C9 equatorial; hydrogen bond O8-H···N14 2.00 Å | 5.9 |
| 5 | C1-C2-C3-C4 -84°; C5-C6-C7-O8 -156°; C6-C7-O8-H31 -84°; C6-C7-C9-C10 -56°; C6-C7-P15-C16 -67°; C7 on C9 equatorial; hydrogen bond O8-H···N14 2.13 Å | 6.3 |

CCc1ccc([C@](O)([C@@H]2CCOCN2)[P@@](C)CCCO)c(Cl)c1

| conformer | shape | relative energy (kJ/mol) |
| --- | --- | --- |
| 1 | C1-C2-C3-C4 86°; C5-C6-C7-O8 18°; C6-C7-O8-H31 -154°; C6-C7-C9-C10 -63°; C6-C7-P15-C16 -142°; C7 on C9 equatorial; hydrogen bond O8-H···N14 2.10 Å | 0.0 |
| 2 | C1-C2-C3-C4 -95°; C5-C6-C7-O8 20°; C6-C7-O8-H31 -154°; C6-C7-C9-C10 -63°; C6-C7-P15-C16 -142°; C7 on C9 equatorial; hydrogen bond O8-H···N14 2.11 Å | 2.3 |
| 3 | C1-C2-C3-C4 -90°; C5-C6-C7-O8 -5°; C6-C7-O8-H31 -81°; C6-C7-C9-C10 -169°; C6-C7-P15-C16 -152°; hydrogen bond O8-H···N14 1.98 Å | 5.9 |
| 4 | C1-C2-C3-C4 166°; C5-C6-C7-O8 -163°; C6-C7-O8-H31 44°; C6-C7-C9-C10 55°; C6-C7-P15-C16 -179°; C7 on C9 equatorial | 8.6 |
| 5 | C1-C2-C3-C4 90°; C5-C6-C7-O8 -173°; C6-C7-O8-H31 -82°; C6-C7-C9-C10 -173°; C6-C7-P15-C16 -152°; C7 on C9 equatorial; hydrogen bond O8-H···N14 2.13 Å | 8.8 |

CCc1ccc(/C=N\C2CCCCC2)c(B(O)O)c1

| conformer | shape | relative energy (kJ/mol) |
| --- | --- | --- |
| 1 | C1-C2-C3-C4 -10°; C5-C6-C7-N8 -75°; C7-N8-C9-C10 -126°; C6-C15-B16-O17 155°; C15-B16-O17-H39 -6°; N8 on C9 equatorial | 0.0 |
| 2 | C1-C2-C3-C4 83°; C5-C6-C7-N8 -65°; C7-N8-C9-C10 -118°; C6-C15-B16-O17 -179°; C15-B16-O17-H39 180°; N8 on C9 equatorial | 3.2 |